## Reaction thermochemistry (calculated, isolated molecules, 298.15 K, ±0.6 kcal/mol)

| reaction | type | heat of reaction (kcal/mol) | Gibbs energy of reaction (kcal/mol) |
| --- | --- | --- | --- |
| C=CC(C=O)CC#N + CO ⇌ C=CC(CC#N)C(O)OC | addition of methanol to the carbonyl group | -14.0 | -0.8 |
| C=CC(C=O)CC#N + C ⇌ C=CC + N#CCCC=O | exchange of groups with methane | 2.8 | 1.0 |
| C=CC(C=O)CC#N + Br ⇌ N#CCC(C=O)CCBr | addition of hydrogen bromide to the C=C bond | -17.2 | -5.5 |
| C=CC(C=O)CC#N + [H][H] ⇌ CCC(C=O)CC#N | hydrogenation of the C=C bond | -31.3 | -22.2 |
| C=CC(C=O)CCO + CN ⇌ C=CC(C=NC)CCO + O | imine formation with methylamine | -5.7 | -3.5 |
| C=CC(C=O)CCO + O ⇌ C=CC(CCO)C(O)O | hydration of the carbonyl group | -7.7 | 4.5 |
| C=CC(C=O)CCO + O ⇌ CC(O)C(C=O)CCO | addition of water to the C=C bond | -13.6 | -0.5 |
| C=CC(C=O)CCO + BrBr ⇌ O=CC(CCO)C(Br)CBr | addition of bromine to the C=C bond | -26.3 | -14.5 |